Tautomers (calculated, gas phase, 298.15 K, from a machine-learned potential, ±0.03 eV):

tautomer A: tautomer B; ΔH (A to B) (eV); ΔG (A to B) (eV)
CSNC(=C(O)O)c1ccc([N+](=O)[O-])cc1: CSNC(C(=O)O)c1ccc([N+](=O)[O-])cc1; -0.763; -0.795
C=C(O)OC1CCC(CC)C1: CCC1CCC(OC(C)=O)C1; -1.110; -1.161